**Deprotonation enthalpies, computed (gas phase, 298.15 K, ±0.6 kcal/mol)**

**CC(C)N1CCC(C(F)(F)F)CC1=O**

ion formed                     atom  deprotonation enthalpy (kcal/mol)
CC(C)N1CCC(C(F)(F)F)[CH-]C1=O  C     366.6

**CC(C)N1CCC(C2CC2)CC1=O**

ion formed                  atom  deprotonation enthalpy (kcal/mol)
CC(C)N1CCC(C2CC2)[CH-]C1=O  C     374.0

**CC(C)N1CCC(Cc2ccccc2)CC1=O**

ion formed                      atom  deprotonation enthalpy (kcal/mol)
CC(C)N1CCC(Cc2ccccc2)[CH-]C1=O  C     372.3

**CC(C)N1CCC(F)CC1=O**

ion formed              atom  deprotonation enthalpy (kcal/mol)
CC(C)N1CCC(F)[CH-]C1=O  C     362.5

**CC(C)N1CCC(N(C)C)CC1=O**

ion formed                  atom  deprotonation enthalpy (kcal/mol)
CC(C)N1CCC(N(C)C)[CH-]C1=O  C     371.4

**CC(C)N1CCC(N)CC1=O**

ion formed              atom  deprotonation enthalpy (kcal/mol)
CC(C)N1CCC(N)[CH-]C1=O  C     371.4
CC(C)N1CCC([NH-])CC1=O  N     385.1

**CC(C)N1CCC(S(C)(=O)=O)CC1=O**

ion formed                          atom  deprotonation enthalpy (kcal/mol)
CC(C)N1CCC(S(C)(=O)=O)[CH-]C1=O     C     356.4
[CH2-]S(=O)(=O)C1CCN(C(C)C)C(=O)C1  C     359.3
CC(C)N1CC[C-](S(C)(=O)=O)CC1=O      C     361.6

**CC(C)N1CCC(S)CC1=O**

ion formed              atom  deprotonation enthalpy (kcal/mol)
CC(C)N1CCC([S-])CC1=O   S     344.5
CC(C)N1CCC(S)[CH-]C1=O  C     365.9

**CC(C)N1CCC([N+](=O)[O-])CC1=O**

ion formed                        atom  deprotonation enthalpy (kcal/mol)
CC(C)N1CC[C-]([N+](=O)[O-])CC1=O  C     348.9

**CC(C)N1CCC(c2ccccc2)CC1=O**

ion formed                     atom  deprotonation enthalpy (kcal/mol)
CC(C)N1CCC(c2ccccc2)[CH-]C1=O  C     370.2

**CC(C)N1CCCCC1=O**

ion formed           atom  deprotonation enthalpy (kcal/mol)
CC(C)N1CCC[CH-]C1=O  C     376.2

**CC1CCN(Br)C(=O)C1**

ion formed             atom  deprotonation enthalpy (kcal/mol)
CC1[CH-]C(=O)N(Br)CC1  C     365.0